Heats of reaction, computed (gas phase, 298.15 K, ±0.8 kcal/mol)

reaction,ΔH (kcal/mol),Gibbs energy of reaction (kcal/mol)
CB(C)COc1ccccc1 + O[N+](=O)[O-] = CB(C)COc1ccccc1[N+](=O)[O-] + O,-25.9,-24.5